Electron affinities of radicals, calculated (isolated molecules, 298.15 K, ±2 kJ/mol)

radical                  anion                     electron affinity (kJ/mol)
[CH2]C(=O)c1cncc(C#N)c1  [CH2-]C(=O)c1cncc(C#N)c1  262.2